Computed conformers (gas phase, atoms numbered as in the SMILES, hydrogens last, machine-learned potential, ±0.1 kcal/mol)

N#C[C@H](O[C@H]1CC[C@@H](CCO)CCS1)[C@]12CCCC[C@H]1CNCC2

conformer	shape	ΔE (kcal/mol)
1	C2-C3-O4-C5 116°; C3-O4-C5-C6 167°; C7-C8-C9-C10 -74°; C8-C9-C10-O11 -63°; C9-C10-O11-H36 -66°; C3 on C15 axial; C24 on C15 equatorial; C21 on C20 axial; C3 on C15 equatorial; C16 on C15 axial; C19 on C20 equatorial	0.00
2	C2-C3-O4-C5 94°; C3-O4-C5-C6 173°; C7-C8-C9-C10 -172°; C8-C9-C10-O11 179°; C9-C10-O11-H36 -59°; C3 on C15 equatorial; C24 on C15 axial; C21 on C20 equatorial; C3 on C15 axial; C16 on C15 equatorial; C19 on C20 axial	0.11
3	C2-C3-O4-C5 110°; C3-O4-C5-C6 168°; C7-C8-C9-C10 -75°; C8-C9-C10-O11 179°; C9-C10-O11-H36 -63°; C3 on C15 axial; C24 on C15 equatorial; C21 on C20 axial; C3 on C15 equatorial; C16 on C15 axial; C19 on C20 equatorial	4.12
4	C2-C3-O4-C5 55°; C3-O4-C5-C6 59°; C7-C8-C9-C10 -74°; C8-C9-C10-O11 176°; C9-C10-O11-H36 179°; C3 on C15 axial; C24 on C15 equatorial; C21 on C20 axial; C3 on C15 equatorial; C16 on C15 axial; C19 on C20 equatorial	4.74
5	C2-C3-O4-C5 53°; C3-O4-C5-C6 60°; C7-C8-C9-C10 -169°; C8-C9-C10-O11 173°; C9-C10-O11-H36 63°; C3 on C15 axial; C24 on C15 equatorial; C21 on C20 axial; C3 on C15 equatorial; C16 on C15 axial; C19 on C20 equatorial	5.48

SN1CC[C@H](Br)C1

conformer	shape	ΔE (kcal/mol)
1	H8-S1-N2-C3 65°	0.00
2	H8-S1-N2-C3 -63°	0.42
3	H8-S1-N2-C3 -66°	0.88
4	H8-S1-N2-C3 63°	1.94
5	H8-S1-N2-C3 -118°	2.12

CCC(=O)/C=C\CC(=O)OC

conformer	shape	ΔE (kcal/mol)
1	C1-C2-C3-O4 -1°; C2-C3-C5-C6 178°; C5-C6-C7-C8 -179°; C6-C7-C8-O9 -1°; C7-C8-O10-C11 180°	0.00
2	C1-C2-C3-O4 -1°; C2-C3-C5-C6 179°; C5-C6-C7-C8 66°; C6-C7-C8-O9 21°; C7-C8-O10-C11 180°	0.96

CC(=O)Nc1cc(CN)no1

conformer	shape	ΔE (kcal/mol)
1	C1-C2-N4-C5 -179°; C2-N4-C5-C6 -1°; C6-C7-C8-N9 67°; C7-C8-N9-H19 57°	0.00
2	C1-C2-N4-C5 -176°; C2-N4-C5-C6 -3°; C6-C7-C8-N9 -51°; C7-C8-N9-H19 -67°	0.30
3	C1-C2-N4-C5 1°; C2-N4-C5-C6 1°; C6-C7-C8-N9 47°; C7-C8-N9-H19 -173°	2.19
4	C1-C2-N4-C5 0°; C2-N4-C5-C6 172°; C6-C7-C8-N9 -45°; C7-C8-N9-H19 -69°	3.09

C=C(C)c1cc(Br)c(Cl)c(C(F)F)c1

conformer	shape	ΔE (kcal/mol)
1	C1-C2-C4-C5 -29°; C8-C10-C11-F12 -78°	0.00
2	C1-C2-C4-C5 -154°; C8-C10-C11-F12 61°	1.93

C[P@](C[N+](=O)[O-])c1nccnc1/C=C/c1cnns1

conformer	shape	ΔE (kcal/mol)
1	C1-P2-C3-N4 -52°; P2-C3-N4-O5 -86°; C1-P2-C7-N8 -2°; N11-C12-C13-C14 12°; C13-C14-C15-C16 178°	0.00
2	C1-P2-C3-N4 -51°; P2-C3-N4-O5 -87°; C1-P2-C7-N8 -2°; N11-C12-C13-C14 12°; C13-C14-C15-C16 4°	1.11
3	C1-P2-C3-N4 176°; P2-C3-N4-O5 41°; C1-P2-C7-N8 48°; N11-C12-C13-C14 0°; C13-C14-C15-C16 -180°	1.62
4	C1-P2-C3-N4 85°; P2-C3-N4-O5 103°; C1-P2-C7-N8 97°; N11-C12-C13-C14 -7°; C13-C14-C15-C16 -179°	2.25